Calculated enthalpies of isomers (isolated molecules, 298.15 K, machine-learned potential, ±0.5 kcal/mol)

C17H31F2N3OS

isomer,relative enthalpy (kcal/mol)
C[C@@H]1CCCCC[C@@H]1O[C@H]1C[C@@H]2SC[C@H](NCN)[C@]2(C(F)F)CN1,0.0
C[C@@H]1CCCCC[C@H]1O[C@@H]1C[C@H]2SC[C@@H](NCN)[C@]2(C(F)F)CN1,0.3
C[C@@H]1CCCCC[C@@H]1O[C@@H]1C[C@H]2SC[C@@H](NCN)[C@]2(C(F)F)CN1,1.1
C[C@@H]1CCCCC[C@@H]1O[C@H]1C[C@@H]2SC[C@@H](NCN)[C@@]2(C(F)F)CN1,1.2

C12H12O2

isomer,relative enthalpy (kcal/mol)
C=CC/C=C/c1cccc(C(=O)O)c1,0.0
C=Cc1cccc(C(=O)CC(C)=O)c1,2.2
CC(=O)C/C=C/c1cccc(C=O)c1,5.4
CC(=O)c1cccc(/C=C/CC=O)c1,6.8
C=CCOC(=O)c1cccc(C=C)c1,11.0
O=Cc1cccc(C(=O)CC2CC2)c1,15.8
C#Cc1cccc(C(=O)OCCC)c1,20.3
C#CCOC(=O)c1cccc(CC)c1,25.5